## Computed enthalpies of homolysis (isolated molecules, 298.15 K, some bonds left out, ±2 kJ/mol)

### CP(C)n1nnc(F)n1

bond	radicals formed	enthalpy of homolysis (kJ/mol)
C-P	[CH3] + C[P]n1nnc(F)n1	312
N-P	C[P]C + FC1=N[N]N=N1	376
C-H	[CH2]P(C)n1nnc(F)n1 + [H]	420
C-F	CP(C)n1n[c]nn1 + [F]	549

### NN1CC(C=O)CC1=O

bond	radicals formed	enthalpy of homolysis (kJ/mol)
N-N	[NH2] + O=CC1C[N]C(=O)C1	320
C-C	NN1C[CH]CC1=O + [CH]=O	339
N-H	[NH]N1CC(C=O)CC1=O + [H]	348
C-H	NN1C[C](C=O)CC1=O + [H]	369
C-H	NN1CC([C]=O)CC1=O + [H]	376
C-H	NN1[CH]C(C=O)CC1=O + [H]	387
C-H	NN1CC(C=O)[CH]C1=O + [H]	400

### CCCC(=O)Cl

bond	radicals formed	enthalpy of homolysis (kJ/mol)
C-Cl	CCC[C]=O + [Cl]	355
C-C	[CH2]C + [CH2]C(=O)Cl	357
C-C	[CH2]CC + O=[C]Cl	366
C-C	[CH3] + [CH2]CC(=O)Cl	377
C-H	CC[CH]C(=O)Cl + [H]	390
C-H	C[CH]CC(=O)Cl + [H]	416
C-H	[CH2]CCC(=O)Cl + [H]	426

### CC(C)CCBr

bond	radicals formed	enthalpy of homolysis (kJ/mol)
C-Br	[CH2]CC(C)C + [Br]	299
C-C	C[CH]C + [CH2]CBr	359
C-C	[CH3] + C[CH]CCBr	370
C-C	[CH2]C(C)C + [CH2]Br	376
C-H	CC(C)[CH]CBr + [H]	403
C-H	C[C](C)CCBr + [H]	405
C-H	CC(C)C[CH]Br + [H]	411
C-H	[CH2]C(C)CCBr + [H]	426

### NS(=O)(=O)c1ccon1

bond	radicals formed	enthalpy of homolysis (kJ/mol)
N-S	[NH2] + O=[S](=O)c1ccon1	343
C-S	N[S](=O)=O + [c]1ccon1	354
N-H	[NH]S(=O)(=O)c1ccon1 + [H]	456
C-H	NS(=O)(=O)c1c[c]on1 + [H]	500
C-H	NS(=O)(=O)c1[c]con1 + [H]	517

### C#CC1NCCCN1

bond	radicals formed	enthalpy of homolysis (kJ/mol)
C-H	C#CC1N[CH]CCN1 + [H]	386
N-H	C#CC1[N]CCCN1 + [H]	405
C-H	C#CC1NC[CH]CN1 + [H]	421
C-C	[C]#C + [CH]1NCCCN1	478
C-H	[C]#CC1NCCCN1 + [H]	555